**Conformers (computed, isolated molecules, atoms numbered as in the SMILES, hydrogens last, ±0.4 kJ/mol)**

CN(C)[C@H]1SCC[C@@H](/C=C/[C@]23CCCC[C@@H]2S3)C[C@H]1/C=N\O

conformer: shape | relative energy (kJ/mol)
1: C1-N2-C4-S5 -172°; C7-C8-C9-C10 -119°; C9-C10-C11-C12 -26°; C18-C19-C20-N21 -87°; C20-N21-O22-H50 -180°; C10 on C11 axial; S17 on C11 equatorial; S17 on C16 equatorial | 0.0
2: C1-N2-C4-S5 -79°; C7-C8-C9-C10 6°; C9-C10-C11-C12 -21°; C18-C19-C20-N21 -150°; C20-N21-O22-H50 178° | 8.0
3: C1-N2-C4-S5 -170°; C7-C8-C9-C10 1°; C9-C10-C11-C12 -22°; C18-C19-C20-N21 -156°; C20-N21-O22-H50 177° | 8.0
4: C1-N2-C4-S5 -44°; C7-C8-C9-C10 -119°; C9-C10-C11-C12 -19°; C18-C19-C20-N21 -74°; C20-N21-O22-H50 -179° | 8.6
5: C1-N2-C4-S5 171°; C7-C8-C9-C10 10°; C9-C10-C11-C12 -23°; C18-C19-C20-N21 -159°; C20-N21-O22-H50 178° | 11.6

CN(C)[C@H]1SCC[C@@H](/C=C/[C@@]23CCCC[C@H]2S3)C[C@@H]1/C=N\O

1: C1-N2-C4-S5 62°; C7-C8-C9-C10 -117°; C9-C10-C11-C12 28°; C18-C19-C20-N21 96°; C20-N21-O22-H50 178°; C10 on C11 axial; S17 on C11 equatorial; S17 on C16 equatorial | 0.0
2: C1-N2-C4-S5 -57°; C7-C8-C9-C10 -132°; C9-C10-C11-C12 28°; C18-C19-C20-N21 -55°; C20-N21-O22-H50 180°; C10 on C11 axial; S17 on C11 equatorial; S17 on C16 equatorial | 3.2
3: C1-N2-C4-S5 -57°; C7-C8-C9-C10 4°; C9-C10-C11-C12 34°; C18-C19-C20-N21 -55°; C20-N21-O22-H50 180° | 6.7
4: C1-N2-C4-S5 -173°; C7-C8-C9-C10 -117°; C9-C10-C11-C12 17°; C18-C19-C20-N21 151°; C20-N21-O22-H50 -179° | 17.9
5: C1-N2-C4-S5 65°; C7-C8-C9-C10 -114°; C9-C10-C11-C12 172°; C18-C19-C20-N21 -68°; C20-N21-O22-H50 -180°; C10 on C11 axial; S17 on C11 equatorial; S17 on C16 equatorial | 22.5

CN(C)[C@H]1SCC[C@@H](/C=C/[C@@]23CCCC[C@@H]2S3)C[C@@H]1/C=N\O

1: C1-N2-C4-S5 68°; C7-C8-C9-C10 150°; C9-C10-C11-C12 -121°; C18-C19-C20-N21 -55°; C20-N21-O22-H50 -179° | 0.0
2: C1-N2-C4-S5 69°; C7-C8-C9-C10 149°; C9-C10-C11-C12 -124°; C18-C19-C20-N21 -55°; C20-N21-O22-H50 -180° | 0.1
3: C1-N2-C4-S5 -58°; C7-C8-C9-C10 -117°; C9-C10-C11-C12 -113°; C18-C19-C20-N21 76°; C20-N21-O22-H50 179° | 1.4
4: C1-N2-C4-S5 -65°; C7-C8-C9-C10 -117°; C9-C10-C11-C12 134°; C18-C19-C20-N21 95°; C20-N21-O22-H50 179° | 3.9
5: C1-N2-C4-S5 73°; C7-C8-C9-C10 -118°; C9-C10-C11-C12 -113°; C18-C19-C20-N21 85°; C20-N21-O22-H50 -180° | 18.6